Hydrolysis of the C(=O)-O bond with O by substituent, calculated (isolated molecules, 298.15 K, ±0.8 kcal/mol)

substituent: molecule, product, reaction enthalpy (kcal/mol)
methoxy: COCC(C)OC(=O)COC(F)(F)F, COCC(C)O + O=C(O)COC(F)(F)F, 2.4
trimethylsilyl: CC(C[Si](C)(C)C)OC(=O)COC(F)(F)F, CC(O)C[Si](C)(C)C + O=C(O)COC(F)(F)F, 5.5
mercapto: CC(CS)OC(=O)COC(F)(F)F, CC(O)CS + O=C(O)COC(F)(F)F, 2.8
2-hydroxyethyl: CC(CCCO)OC(=O)COC(F)(F)F, CC(O)CCCO + O=C(O)COC(F)(F)F, 4.3
H: CC(C)OC(=O)COC(F)(F)F, CC(C)O + O=C(O)COC(F)(F)F, 5.3